Relaxed molecules, computed positions (Å). Atoms in the order of the SMILES, hydrogens last

{"atoms": ["Si", "Si", "O", "C", "Cl", "H", "H", "H", "H", "H", "H", "H"],
 "positions": [[0.949, 0.039, -1.784], [0.585, 0.885, 0.359], [-0.963, 0.64, 0.917], [-1.392, -0.562, 1.423], [-1.413, -1.859, 0.163], [1.236, -1.408, -1.762], [-0.227, 0.301, -2.637], [2.118, 0.746, -2.355], [0.742, 2.349, 0.371], [1.522, 0.276, 1.332], [-0.742, -0.942, 2.209], [-2.415, -0.466, 1.766]]}

Bonds of each atom but hydrogen, with their lengths:
Si1: Si2 2.333, H6 1.475, H7 1.476, H8 1.481
Si2: Si1 2.333, O3 1.664, H9 1.472, H10 1.482
O3: Si2 1.664, C4 1.373
C4: O3 1.373, Cl5 1.808, H11 1.088, H12 1.083
Cl5: C4 1.808

SMILES: [SiH3][SiH2]OCCl


{"atoms": ["C", "C", "C", "C", "O", "C", "C", "C", "C", "C", "C", "O", "H", "H", "H", "H", "H", "H", "H", "H", "H", "H", "H", "H", "H", "H"],
 "positions": [[3.525, -1.602, -0.061], [2.617, -0.964, 0.676], [1.478, -0.161, 0.109], [1.778, 1.296, 0.4], [1.248, 1.938, 1.274], [0.138, -0.607, 0.691], [-1.074, 0.162, 0.151], [-2.342, -0.417, 0.706], [-3.194, 0.253, 1.48], [-1.119, 0.124, -1.355], [-1.65, 1.243, -2.126], [-0.236, 1.024, -2.039], [4.328, -2.16, 0.397], [3.481, -1.584, -1.142], [2.681, -0.994, 1.76], [1.492, -0.272, -0.977], [2.57, 1.741, -0.227], [0.013, -1.673, 0.482], [0.162, -0.492, 1.775], [-0.997, 1.207, 0.454], [-2.55, -1.453, 0.457], [-4.091, -0.212, 1.864], [-3.01, 1.284, 1.754], [-1.161, -0.865, -1.805], [-2.075, 1.07, -3.107], [-2.007, 2.115, -1.595]]}

Bonds of each atom but hydrogen, with their lengths:
C1: C2 1.332, H13 1.080, H14 1.082
C2: C1 1.332, C3 1.505, H15 1.086
C3: C2 1.505, C4 1.516, C6 1.527, H16 1.092
C4: C3 1.516, O5 1.207, H17 1.104
O5: C4 1.207
C6: C3 1.527, C7 1.534, H18 1.093, H19 1.090
C7: C6 1.534, C8 1.500, C10 1.507, H20 1.091
C8: C7 1.500, C9 1.332, H21 1.086
C9: C8 1.332, H22 1.081, H23 1.083
C10: C7 1.507, C11 1.459, O12 1.434, H24 1.087
C11: C10 1.459, O12 1.434, H25 1.083, H26 1.082
O12: C10 1.434, C11 1.434

Double bonds: C1=C2, C4=O5, C8=C9

SMILES: C=C[C@H](C=O)C[C@H](C=C)[C@H]1CO1